## Geometry and vibrations (calculated, isolated molecules, Å, at the energy minimum)

### N[C@@](O)([SiH3])COc1ccccc1, C8H13NO2Si

Harmonic vibrations (cm^-1): 35, 45, 88, 119, 176, 186, 215, 244, 297, 312, 353, 380, 401, 419, 472, 498, 514, 591, 622, 635, 655, 695, 702, 765, 831, 844, 862, 898, 913, 938, 957, 962, 978, 998, 1015, 1043, 1057, 1090, 1104, 1111, 1145, 1172, 1194, 1249, 1278, 1324, 1337, 1352, 1360, 1415, 1492, 1506, 1535, 1639, 1653, 1676, 2249, 2258, 2272, 3002, 3080, 3185, 3192, 3204, 3213, 3221, 3484, 3580, 3787
Zero-point energy: 124.5 kcal/mol
Entropy at 298.15 K (vibrations below 60 cm^-1 counted as 60): 462.8 J/(mol K)
Rotational constants (GHz): 1.961, 0.381, 0.358

25
N[C@@](O)([SiH3])COc1ccccc1 C8H13NO2Si
C -1.50 2.74 1.40
H 2.97 -2.71 -2.24
H -0.28 -2.55 -0.36
N 0.49 -1.38 -3.19
O 0.05 -0.39 0.25
H 2.49 -2.29 0.09
H -1.87 3.27 3.45
H -1.05 -0.12 -1.48
C -0.01 -0.23 -1.16
H 0.90 -2.18 -3.64
H 3.14 -0.47 -1.35
C -1.00 1.79 0.52
C -0.47 0.61 1.02
H -1.02 1.98 -0.54
H -0.02 -0.55 2.76
C 0.58 -1.49 -1.76
H -0.92 1.15 4.33
C -0.44 0.38 2.40
H -0.49 -1.33 -3.47
C -0.94 1.33 3.26
H -1.91 3.66 1.01
C -1.48 2.52 2.77
O -0.19 -2.62 -1.31
Si 2.40 -1.74 -1.27
H 0.56 0.64 -1.48

### N[C@@](O)([SiH3])Cc1ccc(C(F)(F)F)cc1, C9H12F3NOSi

Harmonic vibrations (cm^-1): 7, 44, 47, 74, 124, 144, 157, 178, 224, 242, 298, 321, 330, 366, 383, 400, 406, 419, 430, 472, 520, 585, 602, 618, 646, 648, 652, 713, 757, 787, 830, 832, 867, 876, 902, 930, 945, 956, 964, 984, 998, 1038, 1038, 1091, 1122, 1143, 1178, 1206, 1208, 1234, 1245, 1247, 1308, 1339, 1355, 1358, 1401, 1450, 1483, 1557, 1626, 1663, 1667, 2256, 2265, 2269, 3055, 3110, 3182, 3184, 3209, 3211, 3480, 3578, 3760
Zero-point energy: 124.7 kcal/mol
Entropy at 298.15 K (vibrations below 60 cm^-1 counted as 60): 516.8 J/(mol K)
Rotational constants (GHz): 1.619, 0.206, 0.202

27
N[C@@](O)([SiH3])Cc1ccc(C(F)(F)F)cc1 C9H12F3NOSi
C 4.18 -0.54 0.73
C 0.45 -0.73 1.27
C 0.93 1.22 -0.05
H 0.59 2.11 -0.57
H 2.14 -1.89 1.89
C -0.01 0.39 0.58
N -1.97 -1.36 -0.77
C -1.48 0.69 0.46
H -2.01 0.28 1.33
Si -3.95 0.51 -0.92
C -2.10 0.08 -0.81
F 4.51 -1.23 1.82
F 4.53 -1.30 -0.33
C 1.80 -1.03 1.34
H -4.12 1.95 -1.14
H -0.27 -1.37 1.77
C 2.72 -0.20 0.70
C 2.29 0.92 0.01
H -2.32 -1.77 -1.63
H -0.58 0.47 -1.98
O -1.52 0.68 -1.98
H -4.60 0.12 0.35
F 4.95 0.55 0.69
H -1.64 1.76 0.43
H -1.00 -1.64 -0.67
H 3.01 1.57 -0.47
H -4.54 -0.25 -2.04

### N[C@@H](O)CC1CC1, C5H11NO

Harmonic vibrations (cm^-1): 85, 122, 170, 285, 323, 342, 357, 430, 496, 528, 788, 813, 838, 871, 887, 925, 951, 1028, 1051, 1072, 1085, 1117, 1128, 1146, 1208, 1228, 1246, 1281, 1297, 1346, 1379, 1430, 1473, 1476, 1481, 1520, 1672, 3013, 3029, 3090, 3140, 3147, 3150, 3228, 3243, 3503, 3589, 3812
Zero-point energy: 101.2 kcal/mol
Entropy at 298.15 K (vibrations below 60 cm^-1 counted as 60): 359.3 J/(mol K)
Rotational constants (GHz): 5.997, 1.519, 1.315

18
N[C@@H](O)CC1CC1 C5H11NO
H 1.58 1.01 -0.23
H -0.79 0.97 1.76
H 2.28 0.90 2.14
O -1.62 0.52 -1.06
H -1.68 -1.34 -2.79
C 0.93 0.46 0.44
C 0.26 -0.74 -0.18
C 1.36 0.42 1.87
N -1.13 -1.58 -1.98
C 0.20 1.29 1.47
H -0.39 -1.22 0.56
H 0.07 0.07 -2.16
C -0.57 -0.39 -1.40
H 1.02 -1.47 -0.48
H 1.13 -0.48 2.43
H -1.24 1.22 -0.53
H 0.35 2.36 1.47
H -1.76 -2.01 -1.31

### N[C@@H](O)CCCl, C3H8ClNO

Harmonic vibrations (cm^-1): 66, 123, 236, 255, 289, 353, 445, 495, 542, 690, 798, 827, 940, 953, 1068, 1078, 1126, 1176, 1188, 1244, 1314, 1342, 1376, 1404, 1470, 1478, 1491, 1666, 3034, 3068, 3104, 3119, 3172, 3512, 3603, 3851
Zero-point energy: 74.2 kcal/mol
Entropy at 298.15 K (vibrations below 60 cm^-1 counted as 60): 354.5 J/(mol K)
Rotational constants (GHz): 5.428, 1.428, 1.393

14
N[C@@H](O)CCCl C3H8ClNO
H -1.39 -1.75 -0.75
C 0.79 -0.06 1.64
H 0.68 -1.14 1.68
H -1.43 0.36 0.02
H 1.57 0.07 -0.32
H 0.19 0.18 -2.38
Cl -0.52 0.61 2.67
N -0.56 0.56 -1.83
H 1.72 0.23 2.11
C -0.55 0.00 -0.50
H -1.43 0.37 -2.31
O -0.53 -1.43 -0.47
H 0.74 1.54 0.21
C 0.70 0.45 0.23

### N[C@@H](O)CF, C2H6FNO

Harmonic vibrations (cm^-1): 147, 248, 305, 373, 422, 502, 532, 866, 889, 1005, 1072, 1124, 1132, 1222, 1277, 1329, 1376, 1402, 1485, 1506, 1676, 3042, 3070, 3144, 3516, 3606, 3808
Zero-point energy: 57.3 kcal/mol
Entropy at 298.15 K (vibrations below 60 cm^-1 counted as 60): 311.5 J/(mol K)
Rotational constants (GHz): 8.954, 3.727, 2.854

11
N[C@@H](O)CF C2H6FNO
H 0.76 1.44 -0.48
H -2.19 -0.47 0.25
H -0.09 -1.09 0.99
H 0.84 1.14 1.28
O 0.00 -1.08 -1.08
H -1.61 0.77 -0.63
C 0.88 0.69 0.30
N -1.46 0.23 0.21
F 2.13 0.11 0.13
H 0.92 -1.35 -1.13
C -0.18 -0.39 0.15

### N[C@@H](O)COC(F)(F)F, C3H6F3NO2

Harmonic vibrations (cm^-1): 26, 69, 132, 165, 251, 289, 351, 374, 440, 470, 480, 522, 627, 635, 691, 867, 888, 913, 1019, 1093, 1124, 1131, 1200, 1218, 1271, 1287, 1308, 1340, 1386, 1411, 1486, 1512, 1677, 3045, 3071, 3146, 3516, 3606, 3813
Zero-point energy: 68.4 kcal/mol
Entropy at 298.15 K (vibrations below 60 cm^-1 counted as 60): 396.0 J/(mol K)
Rotational constants (GHz): 3.484, 0.824, 0.771

15
N[C@@H](O)COC(F)(F)F C3H6F3NO2
C 0.04 -1.28 0.18
F -0.78 2.51 -2.11
H 0.55 -2.91 1.24
F 1.17 2.44 -1.22
F -0.55 2.80 0.01
H 0.15 -1.62 2.15
H -1.75 -0.93 -0.53
H 0.46 -1.72 -0.73
O -0.29 0.79 -0.91
H 1.46 0.33 0.12
C 0.38 0.19 0.21
C -0.11 2.11 -1.05
O -1.37 -1.46 0.19
N 0.63 -1.91 1.31
H 0.01 0.64 1.14